Calculated geometry (gas phase, Å, at the energy minimum):

28
C11H13NO2S
H 0.5220 -1.1773 0.5594
C -1.9833 1.5182 0.0501
H 2.5480 0.1622 1.9302
H -4.2896 -1.2041 1.5129
C 1.7688 -1.9310 -1.7646
C -0.5322 -0.2115 -1.0621
H -1.3420 2.2837 -0.3693
H 4.3067 0.3490 1.7108
C 3.3446 0.3128 1.2052
C -2.5679 -0.7957 0.3014
H -0.3224 0.5548 -1.8084
C 1.9549 -0.7018 -0.9612
H 3.2776 0.2367 -1.9523
O 2.3311 0.3745 -1.7498
O 4.5525 -0.7807 -0.8433
S 3.4529 -1.1013 0.1086
H -0.7304 -1.1434 -1.5930
C -3.8893 0.9010 1.3883
C -1.7270 0.1777 -0.2363
H -4.7261 1.1803 2.0124
C -3.0569 1.8799 0.8563
H 3.1933 1.2133 0.6143
H -3.2458 2.9236 1.0648
H 0.8770 0.5451 0.3737
C -3.6431 -0.4384 1.1080
N 1.6099 -2.9057 -2.3664
C 0.7004 -0.3826 -0.1691
H -2.3839 -1.8394 0.0793
SMILES: C[S@](=O)[C@@](O)(C#N)CCc1ccccc1

15
C4H7N3O
H 2.1818 -0.0652 0.0744
H 0.4461 1.5490 -0.2613
H -2.4393 1.0428 2.1315
H 1.0460 -1.2351 0.7340
H 1.0587 -2.1734 -1.4948
C 1.1952 -0.4980 -0.0515
C -0.6072 0.6684 1.3467
H -2.3923 0.9568 0.3911
N -1.9183 0.9903 1.2757
N -0.8680 0.1620 -1.0725
H 1.6319 -0.6654 -2.2005
O 0.0030 0.5179 2.3866
C 0.9772 -1.0913 -1.4391
N -0.4061 -0.7077 -1.8216
C 0.0913 0.5488 0.0014
SMILES: NC(=O)[C@H]1CCN=N1

16
C6H7NOS
H 0.9810 1.1771 1.7914
O -1.2740 -1.3063 0.2236
N 1.7282 0.8191 -0.1925
H -0.9085 1.6741 -1.0642
C 0.9280 -0.3441 0.1593
S 3.2353 0.5735 -0.9512
H 1.3699 -1.3172 -0.0229
H 2.4460 0.0659 1.7199
H 3.6441 -0.5374 -0.3019
C 1.5835 0.4867 1.2185
H -3.2913 -1.7487 0.0924
H -3.4970 0.7251 -1.0470
C -0.5070 -0.2391 -0.1331
C -2.6133 0.2345 -0.6806
C -1.2696 0.7333 -0.6908
C -2.5553 -0.9966 -0.1208
SMILES: S[N@]1C[C@H]1c1ccco1

16
C6H7NOS
H 1.1983 -0.4841 -1.9621
H -1.3553 -1.7297 -0.6937
H -1.3629 2.4006 2.2525
H 0.2777 -1.9197 -2.6376
C -1.3177 0.4428 1.1362
N 0.7502 -2.0700 -0.5432
O 0.3275 1.0958 -0.2221
C 0.0529 2.1206 0.6312
S 2.0523 -1.6891 0.4887
C 0.5434 -1.3253 -1.7749
C -0.9449 1.7803 1.4805
H 2.1555 -0.3589 0.2986
C -0.5190 0.0734 0.1022
H -2.0746 -0.1675 1.5960
C -0.4264 -1.1774 -0.6540
H 0.6431 3.0082 0.5016
SMILES: S[N@]1C[C@@H]1c1ccco1